Torsional profiles of N#CCC1=NCCO1, computed (isolated molecules, the rest relaxed at each angle, atoms numbered as in the SMILES, hydrogens last, ±0.4 kJ/mol)

{"c2_c3_c4_n5_angle_degrees": -150, "relative_energy_kj_per_mol": 2.8}
{"c2_c3_c4_n5_angle_degrees": -120, "relative_energy_kj_per_mol": 0.0}
{"c2_c3_c4_n5_angle_degrees": -90, "relative_energy_kj_per_mol": 2.9}
{"c2_c3_c4_n5_angle_degrees": -60, "relative_energy_kj_per_mol": 6.9}
{"c2_c3_c4_n5_angle_degrees": -30, "relative_energy_kj_per_mol": 4.6}
{"c2_c3_c4_n5_angle_degrees": 0, "relative_energy_kj_per_mol": 2.5}
{"c2_c3_c4_n5_angle_degrees": 30, "relative_energy_kj_per_mol": 4.6}
{"c2_c3_c4_n5_angle_degrees": 60, "relative_energy_kj_per_mol": 6.9}
{"c2_c3_c4_n5_angle_degrees": 90, "relative_energy_kj_per_mol": 2.9}
{"c2_c3_c4_n5_angle_degrees": 120, "relative_energy_kj_per_mol": 0.0}
{"c2_c3_c4_n5_angle_degrees": 150, "relative_energy_kj_per_mol": 2.8}
{"c2_c3_c4_n5_angle_degrees": 180, "relative_energy_kj_per_mol": 6.6}